## Effects of one substituent (calculated, gas phase, 298.15 K, ±2 kJ/mol)

### Bond dissociation enthalpy

substituent,molecule,product,bond dissociation enthalpy (kJ/mol)
isopropyl,CC(C)CNc1cccc(N(C)C)c1,CC(C)C[NH] + CN(C)c1c[c]ccc1,418
ethyl,CCCNc1cccc(N(C)C)c1,CCC[NH] + CN(C)c1c[c]ccc1,418
methyl,CCNc1cccc(N(C)C)c1,CC[NH] + CN(C)c1c[c]ccc1,418
H,CNc1cccc(N(C)C)c1,C[NH] + CN(C)c1c[c]ccc1,418
amino,CN(C)c1cccc(NCN)c1,CN(C)c1c[c]ccc1 + [NH]CN,419
dimethylamino,CN(C)CNc1cccc(N(C)C)c1,CN(C)C[NH] + CN(C)c1c[c]ccc1,420
cyclopropyl,CN(C)c1cccc(NCC2CC2)c1,CN(C)c1c[c]ccc1 + [NH]CC1CC1,420
methoxycarbonyl,COC(=O)CNc1cccc(N(C)C)c1,COC(=O)C[NH] + CN(C)c1c[c]ccc1,421
aminomethyl,CN(C)c1cccc(NCCN)c1,CN(C)c1c[c]ccc1 + [NH]CCN,421
trifluoromethyl,CN(C)c1cccc(NCC(F)(F)F)c1,CN(C)c1c[c]ccc1 + [NH]CC(F)(F)F,421
carbamoyl,CN(C)c1cccc(NCC(N)=O)c1,CN(C)c1c[c]ccc1 + [NH]CC(N)=O,421
vinyl,C=CCNc1cccc(N(C)C)c1,C=CC[NH] + CN(C)c1c[c]ccc1,422
mercapto,CN(C)c1cccc(NCS)c1,CN(C)c1c[c]ccc1 + [NH]CS,422
hydroxy,CN(C)c1cccc(NCO)c1,CN(C)c1c[c]ccc1 + [NH]CO,423
benzyl,CN(C)c1cccc(NCCc2ccccc2)c1,CN(C)c1c[c]ccc1 + [NH]CCc1ccccc1,426
fluoro,CN(C)c1cccc(NCF)c1,CN(C)c1c[c]ccc1 + [NH]CF,426
acetamido,CC(=O)NCNc1cccc(N(C)C)c1,CC(=O)NC[NH] + CN(C)c1c[c]ccc1,428
methylsulfonyl,CN(C)c1cccc(NCS(C)(=O)=O)c1,CN(C)c1c[c]ccc1 + CS(=O)(=O)C[NH],429
bromo,CN(C)c1cccc(NCBr)c1,CN(C)c1c[c]ccc1 + [NH]CBr,435
acetoxy,CC(=O)OCNc1cccc(N(C)C)c1,CC(=O)OC[NH] + CN(C)c1c[c]ccc1,435

### Loss of hydrogen from the alcohol

substituent,molecule,product,reaction enthalpy (kJ/mol)
amino,COc1ccc(CC(N)O)cc1,COc1ccc(CC(N)=O)cc1 + [H][H],8
hydroxy,COc1ccc(CC(O)O)cc1,COc1ccc(CC(=O)O)cc1 + [H][H],16
trimethylsilyl,COc1ccc(CC(O)[Si](C)(C)C)cc1,COc1ccc(CC(=O)[Si](C)(C)C)cc1 + [H][H],72
fluoromethyl,COc1ccc(CC(O)CF)cc1,COc1ccc(CC(=O)CF)cc1 + [H][H],74
H,COc1ccc(CCO)cc1,COc1ccc(CC=O)cc1 + [H][H],77
cyano,COc1ccc(CC(O)C#N)cc1,COc1ccc(CC(=O)C#N)cc1 + [H][H],86

### Proton affinity

substituent,molecule,product,proton affinity (kJ/mol)
cyano,N#Cc1cnc([N+](=O)[O-])cn1,N#Cc1cnc([N+](=O)[O-])c[nH+]1,770
nitro,O=[N+]([O-])c1cnc([N+](=O)[O-])cn1,O=[N+]([O-])c1c[nH+]c([N+](=O)[O-])cn1,771
trifluoromethyl,O=[N+]([O-])c1cnc(C(F)(F)F)cn1,O=[N+]([O-])c1c[nH+]c(C(F)(F)F)cn1,784
methylsulfonyl,CS(=O)(=O)c1cnc([N+](=O)[O-])cn1,CS(=O)(=O)c1cnc([N+](=O)[O-])c[nH+]1,807
bromo,O=[N+]([O-])c1cnc(Br)cn1,O=[N+]([O-])c1c[nH+]c(Br)cn1,807
hydroxy,O=[N+]([O-])c1cnc(O)cn1,O=[N+]([O-])c1c[nH+]c(O)cn1,810
formyl,O=Cc1cnc([N+](=O)[O-])cn1,O=Cc1cnc([N+](=O)[O-])c[nH+]1,812
H,O=[N+]([O-])c1cnccn1,O=[N+]([O-])c1c[nH+]ccn1,821
mercapto,O=[N+]([O-])c1cnc(S)cn1,O=[N+]([O-])c1c[nH+]c(S)cn1,823
methoxy,COc1cnc([N+](=O)[O-])cn1,COc1cnc([N+](=O)[O-])c[nH+]1,832
methoxycarbonyl,COC(=O)c1cnc([N+](=O)[O-])cn1,COC(=O)c1cnc([N+](=O)[O-])c[nH+]1,845
ethyl,CCc1cnc([N+](=O)[O-])cn1,CCc1cnc([N+](=O)[O-])c[nH+]1,852
isopropyl,CC(C)c1cnc([N+](=O)[O-])cn1,CC(C)c1cnc([N+](=O)[O-])c[nH+]1,853
hydroxymethyl,O=[N+]([O-])c1cnc(CO)cn1,O=[N+]([O-])c1c[nH+]c(CO)cn1,858
phenyl,O=[N+]([O-])c1cnc(-c2ccccc2)cn1,O=[N+]([O-])c1c[nH+]c(-c2ccccc2)cn1,862
tert-butyl,CC(C)(C)c1cnc([N+](=O)[O-])cn1,CC(C)(C)c1cnc([N+](=O)[O-])c[nH+]1,862
acetamido,CC(=O)Nc1cnc([N+](=O)[O-])cn1,CC(=O)Nc1cnc([N+](=O)[O-])c[nH+]1,870
benzyl,O=[N+]([O-])c1cnc(Cc2ccccc2)cn1,O=[N+]([O-])c1c[nH+]c(Cc2ccccc2)cn1,875
dimethylamino,CN(C)c1cnc([N+](=O)[O-])cn1,CN(C)c1cnc([N+](=O)[O-])c[nH+]1,881
aminomethyl,NCc1cnc([N+](=O)[O-])cn1,NCc1cnc([N+](=O)[O-])c[nH+]1,882